Reaction thermochemistry (calculated, gas phase, 298.15 K, ±3 kJ/mol):

reaction,heat of reaction (kJ/mol),Gibbs energy of reaction (kJ/mol),log10 K
N#Cc1ccc(C(=O)C(=O)CCO)cc1 + methane (C) ⇌ CCC(=O)C(=O)c1ccc(C#N)cc1 + methanol (CO),27,16,-2.7
N#Cc1ccc(C(=O)C(=O)CCO)cc1 + nitric acid (O[N+](=O)[O-]) ⇌ N#Cc1ccc(C(=O)C(=O)CCO)cc1[N+](=O)[O-] + water (O),-92,-85,14.9
N#Cc1ccc(C(=O)C(=O)CCO)cc1 ⇌ N#Cc1ccc(C(=O)C(=O)CC=O)cc1 + hydrogen ([H][H]),80,42,-7.4
N#Cc1ccc(C(=O)C(=O)CCO)cc1 + hydrogen ([H][H]) ⇌ N#Cc1ccc(C(=O)C(O)CCO)cc1,-85,-46,8.0
N#Cc1ccc(C(=O)C(=O)CCO)cc1 + hydroxylamine (NO) ⇌ N#Cc1ccc(C(=NO)C(=O)CCO)cc1 + water (O),-57,-49,8.6
N#Cc1ccc(C(=O)C(=O)CCO)cc1 + chlorine (ClCl) ⇌ N#Cc1ccc(C(=O)C(=O)CC(O)Cl)cc1 + hydrogen chloride (Cl),-140,-134,23.5
N#Cc1ccc(C(=O)C(=O)CCO)cc1 + methane (C) ⇌ CC(=O)c1ccc(C#N)cc1 + O=CCCO,9,-2,0.3
N#Cc1ccc(C(=O)C(=O)CCO)cc1 + chlorine (ClCl) ⇌ N#Cc1ccc(C(=O)C(=O)CCO)c(Cl)c1 + hydrogen chloride (Cl),-107,-104,18.2
N#Cc1ccc(C(=O)C(=O)O)cc1 + water (O) ⇌ N#Cc1ccc(C(O)(O)C(=O)O)cc1,-28,19,-3.4
N#Cc1ccc(C(=O)C(=O)O)cc1 + nitric acid (O[N+](=O)[O-]) ⇌ N#Cc1ccc(C(=O)C(=O)O)cc1[N+](=O)[O-] + water (O),-91,-84,14.7
N#Cc1ccc(C(=O)C(=O)O)cc1 + chlorine (ClCl) ⇌ N#Cc1ccc(C(=O)C(=O)O)cc1Cl + hydrogen chloride (Cl),-110,-108,18.9
N#Cc1ccc(C(=O)C(=O)O)cc1 + methane (C) ⇌ acetic acid (CC(=O)O) + N#Cc1ccc(C=O)cc1,-2,-14,2.5
N#Cc1ccc(C(=O)C(=O)O)cc1 + chlorine (ClCl) ⇌ N#Cc1ccc(C(=O)C(=O)O)c(Cl)c1 + hydrogen chloride (Cl),-98,-96,16.8
N#Cc1ccc(C(=O)C(=O)O)cc1 + hydrogen cyanide (C#N) ⇌ N#Cc1ccc(C(O)(C#N)C(=O)O)cc1,-41,5,-0.8
N#Cc1ccc(C(=O)C(=O)O)cc1 + methanol (CO) ⇌ COC(O)(C(=O)O)c1ccc(C#N)cc1,-47,6,-1.1
N#Cc1ccc(C(=O)C(=O)O)cc1 ⇌ N#Cc1ccc(C=O)cc1 + carbon dioxide (O=C=O),-40,-86,15.1
N#Cc1ccc(C(=O)C=O)cc1 + hydrogen ([H][H]) ⇌ N#Cc1ccc(C(=O)CO)cc1,-106,-67,11.8
N#Cc1ccc(C(=O)C=O)cc1 + hydrogen cyanide (C#N) ⇌ N#Cc1ccc(C(=O)C(O)C#N)cc1,-71,-22,3.9
N#Cc1ccc(C(=O)C=O)cc1 + nitric acid (O[N+](=O)[O-]) ⇌ N#Cc1ccc(C(=O)C=O)cc1[N+](=O)[O-] + water (O),-92,-85,14.9
N#Cc1ccc(C(=O)C=O)cc1 + nitric acid (O[N+](=O)[O-]) ⇌ N#Cc1ccc(C(=O)C=O)c([N+](=O)[O-])c1 + water (O),-101,-93,16.4
N#Cc1ccc(C(=O)C=O)cc1 + hydrogen cyanide (C#N) ⇌ N#Cc1ccc(C(O)(C#N)C=O)cc1,-50,-2,0.3
N#Cc1ccc(C(=O)C=O)cc1 + chlorine (ClCl) ⇌ N#Cc1ccc(C(=O)C=O)c(Cl)c1 + hydrogen chloride (Cl),-102,-100,17.5
N#Cc1ccc(C(=O)C=O)cc1 + methylamine (CN) ⇌ CN=C(C=O)c1ccc(C#N)cc1 + water (O),-24,-17,3.0
N#Cc1ccc(C(=O)C=O)cc1 + methanol (CO) ⇌ COC(O)C(=O)c1ccc(C#N)cc1,-70,-15,2.6
NC(=O)C(=O)B(O)O + hydrogen cyanide (C#N) ⇌ N#CC(O)(B(O)O)C(N)=O,-69,-22,3.9
NC(=O)C(=O)B(O)O + methane (C) ⇌ acetamide (CC(N)=O) + O=CB(O)O,41,25,-4.4
NC(=O)C(=O)B(O)O + water (O) ⇌ ammonia (N) + O=C(O)C(=O)B(O)O,26,27,-4.7
NC(=O)C(=O)B(O)O + methanol (CO) ⇌ COC(O)(B(O)O)C(N)=O,-51,4,-0.6
NC(=O)C(=O)B(O)O + hydrogen ([H][H]) ⇌ NC(=O)C(O)B(O)O,-103,-66,11.5
NC(=O)C(=O)B(O)O + methane (C) ⇌ CC(=O)B(O)O + formamide (NC=O),30,16,-2.8
NC(=O)C(=O)B(O)O + methylamine (CN) ⇌ CN=C(B(O)O)C(N)=O + water (O),-38,-33,5.8
NC(=O)C(=O)B(O)O + water (O) ⇌ NC(=O)C(O)(O)B(O)O,-27,20,-3.5
NC(=O)C(=O)C(=O)Br + hydroxylamine (NO) ⇌ NC(=O)C(=NO)C(=O)Br + water (O),-61,-55,9.6
NC(=O)C(=O)C(=O)Br + hydrogen chloride (Cl) ⇌ NC(=O)C(=O)C(=O)Cl + hydrogen bromide (Br),5,5,-0.9
NC(=O)C(=O)C(=O)Br + hydrogen ([H][H]) ⇌ NC(=O)C(O)C(=O)Br,-114,-73,12.8
NC(=O)C(=O)C(=O)Br + water (O) ⇌ ammonia (N) + O=C(O)C(=O)C(=O)Br,30,31,-5.5
NC(=O)C(=O)C(=O)Br + hydrogen cyanide (C#N) ⇌ N#CC(O)(C(N)=O)C(=O)Br,-65,-16,2.7
NC(=O)C(=O)C(=O)Br + methylamine (CN) ⇌ CN=C(C(N)=O)C(=O)Br + water (O),-39,-34,6.0
NC(=O)C(=O)C(=O)Br + methane (C) ⇌ CC(=O)C(=O)Br + formamide (NC=O),2,-9,1.5
NC(=O)C(=O)C(=O)Br + water (O) ⇌ NC(=O)C(O)(O)C(=O)Br,-58,-7,1.2
NC(=O)C(=O)C(=O)C1CCC1 + chlorine (ClCl) ⇌ NC(=O)C(=O)C(=O)C1CC(Cl)C1 + hydrogen chloride (Cl),-129,-126,22.1
NC(=O)C(=O)C(=O)C1CCC1 + hydroxylamine (NO) ⇌ NC(=O)C(=NO)C(=O)C1CCC1 + water (O),-62,-56,9.8
NC(=O)C(=O)C(=O)C1CCC1 + chlorine (ClCl) ⇌ NC(=O)C(=O)C(=O)C1CCC1Cl + hydrogen chloride (Cl),-134,-131,23.0
NC(=O)C(=O)C(=O)C1CCC1 + hydrogen ([H][H]) ⇌ NC(=O)C(=O)C(O)C1CCC1,-99,-60,10.6
NC(=O)C(=O)C(=O)C1CCC1 + water (O) ⇌ ammonia (N) + O=C(O)C(=O)C(=O)C1CCC1,25,24,-4.2
NC(=O)C(=O)C(=O)C1CCC1 + methylamine (CN) ⇌ CN=C(C(N)=O)C(=O)C1CCC1 + water (O),-35,-29,5.1
NC(=O)C(=O)C(=O)C1CCC1 + hydrogen cyanide (C#N) ⇌ N#CC(O)(C(=O)C(N)=O)C1CCC1,-69,-19,3.3
NC(=O)C(=O)C(=O)C1CCC1 + hydroxylamine (NO) ⇌ NC(=O)C(=O)C(=NO)C1CCC1 + water (O),-55,-49,8.5
NC(=O)C(=O)C(=O)CO + hydrogen cyanide (C#N) ⇌ N#CC(O)(C(N)=O)C(=O)CO,-77,-28,4.9
NC(=O)C(=O)C(=O)CO + water (O) ⇌ NC(=O)C(O)(O)C(=O)CO,-65,-10,1.8
NC(=O)C(=O)C(=O)CO + methane (C) ⇌ CC(=O)C(=O)C(N)=O + methanol (CO),22,10,-1.8
NC(=O)C(=O)C(=O)CO + chlorine (ClCl) ⇌ NC(=O)C(=O)C(=O)C(O)Cl + hydrogen chloride (Cl),-129,-126,22.1
NC(=O)C(=O)C(=O)CO + hydrogen ([H][H]) ⇌ NC(=O)C(=O)C(O)CO,-106,-67,11.8
NC(=O)C(=O)C(=O)CO ⇌ NC(=O)C(=O)C(=O)C=O + hydrogen ([H][H]),104,66,-11.6
NC(=O)C(=O)C(=O)CO + methylamine (CN) ⇌ CN=C(CO)C(=O)C(N)=O + water (O),-20,-15,2.6
NC(=O)C(=O)C(=O)CO + methane (C) ⇌ acetamide (CC(N)=O) + O=CC(=O)CO,12,-3,0.5
NC(=O)C(=O)C=O + hydrogen peroxide (OO) ⇌ NC(=O)C(=O)C(=O)O + water (O),-364,-354,62.0
NC(=O)C(=O)C=O + methane (C) ⇌ acetaldehyde (CC=O) + NC(=O)C=O,-7,-14,2.5
NC(=O)C(=O)C=O + methane (C) ⇌ formaldehyde (C=O) + CC(=O)C(N)=O,-10,-14,2.4
NC(=O)C(=O)C=O + hydroxylamine (NO) ⇌ NC(=O)C(=O)C=NO + water (O),-80,-73,12.7
NC(=O)C(=O)C=O + methanol (CO) ⇌ COC(O)(C=O)C(N)=O,-79,-21,3.7
NC(=O)C(=O)C=O + hydrogen ([H][H]) ⇌ NC(=O)C(=O)CO,-121,-83,14.5
NC(=O)C(=O)C=O + water (O) ⇌ NC(=O)C(O)(O)C=O,-66,-14,2.4
NC(=O)C(=O)C=O + water (O) ⇌ NC(=O)C(=O)C(O)O,-65,-12,2.2